## Bonds broken and formed (computed, gas phase, 298.15 K, bond dissociation enthalpies in kcal/mol, machine-learned potential, ±0.5 kcal/mol)

CC(O)=CC(=O)O + F → CF + O=C(O)C=CO: ΔH 21.1 kcal/mol
  broken: C-C in CC(O)=CC(=O)O 105.5, F-H in F 136.3
  formed: C-F in CF 110.3, C-H in O=C(O)C=CO 110.4